# Calculated molecules in contact (gas phase, best geometry found, against the relaxed molecules far apart, machine-learned potential, ±0.1 kcal/mol)

{"pair": "BrC1=NOCC1 with dimethyl ether (COC)", "interaction_energy_kcal_per_mol": -5.9, "closest_contact": "H···H 2.50 Å"}
{"pair": "hydrazine (NN) with hydrazine (NN)", "interaction_energy_kcal_per_mol": -6.5, "closest_contact": "H···N 2.20 Å"}
{"pair": "CC(C)(N)C#N with ethylene oxide (C1CO1)", "interaction_energy_kcal_per_mol": -7.3, "closest_contact": "H···O 2.17 Å"}

19
BrC1=NOCC1 and COC, interaction energy -5.9 kcal/mol
Br -1.8292 -2.3853 0.1857
C -0.7543 -1.3512 -0.9312
N 0.4318 -1.7197 -1.2034
O 1.0005 -0.7663 -2.0579
C 0.1142 0.3832 -2.1462
C -1.2191 -0.0880 -1.5809
H 0.0757 0.6753 -3.1913
H 0.5362 1.1835 -1.5418
H -1.9688 -0.3096 -2.3405
H -1.6354 0.6028 -0.8536
C -0.4324 0.6900 2.2366
O 0.2897 0.7703 1.0288
C 1.5699 0.1881 1.1677
H -1.4109 1.1312 2.0654
H -0.5583 -0.3507 2.5501
H 0.0756 1.2400 3.0344
H 2.0751 0.2709 0.2097
H 1.4894 -0.8703 1.4313
H 2.1504 0.7059 1.9370

12
NN and NN, interaction energy -6.5 kcal/mol
N 0.9463 1.0877 0.3937
N 1.3412 -0.2045 0.8788
H -0.0630 1.1288 0.4821
H 1.3489 1.8295 0.9525
H 2.2245 -0.4299 0.4447
H 1.4935 -0.1936 1.8802
N -1.1036 -0.3305 -1.5640
N -1.5652 -0.3282 -0.2041
H -0.3067 0.2924 -1.5909
H -0.7578 -1.2486 -1.8176
H -2.5296 -0.6239 -0.2143
H -1.0285 -0.9791 0.3587

21
CC(C)(N)C#N and C1CO1, interaction energy -7.3 kcal/mol
C -1.9224 1.8882 -0.7134
C -0.7480 1.0138 -0.2896
C -0.1845 1.4686 1.0531
N 0.3047 1.1128 -1.2912
C -1.2289 -0.3871 -0.1442
N -1.5786 -1.4869 -0.0500
H -2.3153 1.5660 -1.6769
H -2.7259 1.8411 0.0188
H -1.5720 2.9144 -0.8025
H 0.6689 0.8531 1.3311
H -0.9405 1.4013 1.8334
H 0.1442 2.5012 0.9540
H -0.0471 0.8365 -2.1993
H 1.0574 0.4781 -1.0478
C 1.5947 -2.5500 -0.2505
C 1.5520 -2.1274 1.1447
O 1.8467 -1.1839 0.1069
H 2.4619 -3.0812 -0.6176
H 0.6594 -2.7135 -0.7678
H 0.5866 -1.9945 1.6141
H 2.3869 -2.3506 1.7946